Enthalpies of homolysis (calculated, isolated molecules, 298.15 K, from a machine-learned potential, ±0.03 eV)

C#CCNS(=O)(=O)c1cccc(C#C)c1:

bond,radicals formed,enthalpy of homolysis (eV)
C-C,C#CCNS(=O)(=O)c1c[c]ccc1 + [C]#C,6.057
C-H,[C]#CCNS(=O)(=O)c1cccc(C#C)c1 + [H],5.798
C-H,[C]#Cc1cccc(S(=O)(=O)NCC#C)c1 + [H],5.715
C-C,[C]#C + C#Cc1cccc(S(=O)(=O)N[CH2])c1,5.132
C-H,C#CCNS(=O)(=O)c1[c]c(C#C)ccc1 + [H],5.002
C-H,C#CCNS(=O)(=O)c1[c]ccc(C#C)c1 + [H],4.990
C-H,C#CCNS(=O)(=O)c1cc[c]c(C#C)c1 + [H],4.955
C-H,C#CCNS(=O)(=O)c1c[c]cc(C#C)c1 + [H],4.918
N-H,C#CC[N]S(=O)(=O)c1cccc(C#C)c1 + [H],4.461
C-S,C#CCN[S](=O)=O + C#Cc1c[c]ccc1,3.688
C-H,C#C[CH]NS(=O)(=O)c1cccc(C#C)c1 + [H],3.658
C-N,C#C[CH2] + C#Cc1cccc(S([NH])(=O)=O)c1,3.320
N-S,C#CC[NH] + C#Cc1cccc([S](=O)=O)c1,3.240

C#CCNS(=O)(=O)c1cccc(C#N)c1:

bond,radicals formed,enthalpy of homolysis (eV)
C-H,[C]#CCNS(=O)(=O)c1cccc(C#N)c1 + [H],5.742
C-C,C#CCNS(=O)(=O)c1c[c]ccc1 + [C]#N,5.686
C-C,[C]#C + [CH2]NS(=O)(=O)c1cccc(C#N)c1,5.080
C-H,C#CCNS(=O)(=O)c1[c]c(C#N)ccc1 + [H],5.031
C-H,C#CCNS(=O)(=O)c1cc[c]c(C#N)c1 + [H],4.981
C-H,C#CCNS(=O)(=O)c1[c]ccc(C#N)c1 + [H],4.975
C-H,C#CCNS(=O)(=O)c1c[c]cc(C#N)c1 + [H],4.940
N-H,C#CC[N]S(=O)(=O)c1cccc(C#N)c1 + [H],4.418
C-H,C#C[CH]NS(=O)(=O)c1cccc(C#N)c1 + [H],3.613
C-S,C#CCN[S](=O)=O + N#Cc1c[c]ccc1,3.599
C-N,C#C[CH2] + N#Cc1cccc(S([NH])(=O)=O)c1,3.280
N-S,C#CC[NH] + N#Cc1cccc([S](=O)=O)c1,3.213

C#CCNS(=O)(=O)c1cccc(C(=O)O)c1:

bond,radicals formed,enthalpy of homolysis (eV)
C-H,[C]#CCNS(=O)(=O)c1cccc(C(=O)O)c1 + [H],5.800
C-C,[C]#C + [CH2]NS(=O)(=O)c1cccc(C(=O)O)c1,5.137
C-H,C#CCNS(=O)(=O)c1cc[c]c(C(=O)O)c1 + [H],4.999
C-H,C#CCNS(=O)(=O)c1[c]c(C(=O)O)ccc1 + [H],4.996
C-H,C#CCNS(=O)(=O)c1[c]ccc(C(=O)O)c1 + [H],4.962
C-H,C#CCNS(=O)(=O)c1c[c]cc(C(=O)O)c1 + [H],4.925
O-H,C#CCNS(=O)(=O)c1cccc(C([O])=O)c1 + [H],4.787
C-O,C#CCNS(=O)(=O)c1cccc([C]=O)c1 + [OH],4.777
C-C,C#CCNS(=O)(=O)c1c[c]ccc1 + O=[C]O,4.625
N-H,C#CC[N]S(=O)(=O)c1cccc(C(=O)O)c1 + [H],4.467
C-S,C#CCN[S](=O)=O + O=C(O)c1c[c]ccc1,3.687
C-H,C#C[CH]NS(=O)(=O)c1cccc(C(=O)O)c1 + [H],3.665
C-N,C#C[CH2] + [NH]S(=O)(=O)c1cccc(C(=O)O)c1,3.327
N-S,C#CC[NH] + O=C(O)c1cccc([S](=O)=O)c1,3.250